**Geometry, calculated (isolated molecules, Å, at the energy minimum)**

42
C12H23ClF2N4
H 3.8192 1.5415 2.1391
C 2.9363 1.0151 2.4983
Cl 2.2104 1.4677 -0.5526
C -2.5400 0.8644 -0.3442
C 1.6499 1.7184 2.0562
H -1.3262 -0.7677 -2.0894
C 1.5914 -0.5115 1.2416
C 1.7399 -1.5991 0.1810
H -0.9996 -1.2118 0.7614
H 2.5363 -2.2598 0.5274
N -1.9688 -2.4707 -0.4930
H -0.9584 3.9194 -2.0390
C -0.7868 -1.6489 -0.2155
H 0.3389 -0.4771 -1.6611
H -2.3789 3.2297 -1.6674
C -0.8484 1.8874 -1.8427
C -0.2911 1.3024 0.5431
C 0.5013 -2.4532 -0.0818
H 0.8805 1.6275 2.8217
H 2.9967 0.9625 3.5845
H 0.8542 -0.8183 1.9907
H -2.8196 -0.0096 0.2353
H -2.1049 -3.1111 0.2818
H -1.3068 1.4762 -2.7443
H 2.0982 -1.1446 -0.7428
H 0.2144 1.9942 -2.0364
C -0.6711 -0.5274 -1.2527
H -2.8039 1.7712 0.1969
H 1.7851 2.7728 1.8268
H 0.6636 -3.0290 -0.9955
H 0.3758 -3.1689 0.7372
H -2.7416 -3.3406 -2.0968
C -1.0530 0.8516 -0.7183
N 2.8825 -0.3384 1.9180
N -1.3861 3.1975 -1.4770
H -1.3981 -4.1061 -1.5615
F -0.9904 0.8469 1.6823
C 1.1770 0.9327 0.8302
N -1.8182 -3.1969 -1.7153
H 3.6066 -0.4216 1.2165
F -3.3039 0.8419 -1.5118
H -0.3622 2.3913 0.5689
SMILES: NC[C@@]1(CF)C[C@@H](NN)CC[C@H]2NCC[C@]2(Cl)[C@@H]1F

32
C9H18F2N2O
H 0.7220 -2.2978 2.4859
H -1.3807 -1.5515 3.1752
H -2.3897 1.3504 -2.4485
H 3.3150 1.2793 -0.7129
C -0.9147 0.9944 0.8757
H -0.8442 2.0741 1.0380
N 2.3834 1.1023 -1.0619
O 0.8503 -1.3804 0.7251
H 1.9710 -1.2508 -1.5719
C 0.0406 -2.0584 1.6708
C 0.9107 -1.4691 -1.5825
H -0.7528 2.3510 -1.2953
H -0.8550 -1.2925 -0.4592
H 1.8084 0.8361 0.9107
H -0.3279 -2.9968 1.2458
H -1.6387 -0.0801 -2.5794
H -1.3967 0.7915 2.9333
H 0.2783 0.4070 2.6033
H 0.1791 1.2994 -2.3547
C 1.4049 1.2968 0.0114
F 0.3881 -1.0472 -2.7729
H -1.9929 -1.3203 1.5539
N -1.8188 0.6864 -1.9460
C 0.1564 -0.8771 -0.4029
C 0.0439 0.6577 -0.2850
H 2.2300 1.7583 -1.8151
C -0.7385 0.2884 2.2229
F 0.7300 -2.8193 -1.5557
H 1.2290 2.3559 0.2363
H -1.9293 0.8000 0.5210
C -1.1074 -1.1944 2.1807
C -0.5539 1.3064 -1.5462
SMILES: NCC1(CN)CCCCO[C@@H]1C(F)F

56
C20H33N3
C 4.1556 -1.1139 1.4266
H 0.0664 -3.3850 -2.4153
C -2.7064 2.1754 1.4370
C 1.4162 -3.3822 -0.7181
H -2.9177 -0.3323 0.3703
C 5.7330 -2.1012 -0.6292
H 0.2193 -1.1464 -1.6992
C -2.2056 4.0886 -0.9945
H -0.7107 2.6816 -0.3716
H -0.6923 -3.7912 -0.8855
H 6.7929 -0.2359 -0.5148
H -1.5753 2.2211 -1.8441
H -4.7434 1.2743 -0.0125
H 2.6196 -2.9861 2.5189
C -4.0538 1.8480 -0.6389
H 3.5492 -0.7278 2.2362
C 5.1925 -0.3416 0.9147
C 0.0506 -3.1390 -1.3536
H -3.3181 1.4224 1.9538
H 1.6995 -4.4336 -0.8201
C -1.6919 2.6603 -0.8462
N -0.4192 -1.7643 -1.2050
C 5.9835 -0.8325 -0.1182
H -3.2416 3.1216 1.5200
C -0.4479 -1.3492 0.2022
C -3.5885 4.1104 -1.6340
H -4.0403 1.3579 -1.6177
C 2.7457 -3.2066 1.4564
C -4.5694 3.2731 -0.8222
H -3.9519 5.1349 -1.7298
H 1.6196 -0.8557 0.4367
H -2.2449 4.5647 -0.0113
C 4.6940 -2.8684 -0.1133
H -1.5018 4.6687 -1.5938
N -1.3911 2.3687 2.0434
H -2.2816 0.0091 -1.2336
H -0.1984 0.6337 -0.0700
H 0.8065 -1.2697 1.9459
H -4.7287 3.7472 0.1490
H 0.6737 -3.6285 1.2605
C -2.2091 0.2960 -0.1789
H -5.5434 3.2439 -1.3136
H 2.1678 -2.7914 -1.2502
H -1.4966 2.7003 2.9924
H -0.9115 1.4773 2.0739
H 4.5107 -3.8590 -0.5102
H 5.3847 0.6400 1.3249
C 3.8861 -2.3853 0.9170
C 0.8979 -1.5435 0.8920
H -1.1928 -1.9882 0.6902
N -0.8796 0.0207 0.3652
H -3.5196 3.7000 -2.6466
H 2.9994 -4.2663 1.3777
C -2.6390 1.7602 -0.0412
C 1.3976 -2.9793 0.7526
H 6.3501 -2.4962 -1.4244
SMILES: NCC1(CN[C@@H]2C[C@H](Cc3ccccc3)CCN2)CCCCC1